A distorted molecule, calculated positions (Å) and forces (eV/Å, ±0.009). Atoms in the order of the SMILES, hydrogens last

## CC/C=C\C(C)(C)C

Energy above the relaxed shape: 9.374 eV

atom x y z Fx Fy Fz
C1 -1.954 2.030 -1.027 -6.454 -0.618 4.415
C2 -1.769 1.049 0.100 5.921 10.927 7.303
C3 -1.667 -0.315 0.142 6.784 2.262 -0.526
C4 -0.542 -0.973 0.139 -1.168 -8.123 -2.175
C5 0.951 -0.928 0.143 -8.191 11.912 -0.191
C6 1.204 0.291 -0.956 4.324 -6.011 -0.373
C7 1.220 -0.332 1.423 -2.498 3.784 4.192
C8 1.574 -2.063 0.092 7.587 -8.550 -6.896
H9 -2.129 3.095 -0.772 0.840 -0.979 -0.251
H10 -2.941 1.533 -1.039 -1.166 1.520 -2.176
H11 -1.509 1.679 -1.799 3.355 -1.127 -5.393
H12 -0.621 1.582 0.478 -2.405 -1.968 -0.199
H13 -2.338 1.664 1.094 0.832 -2.369 -2.551
H14 -2.529 -0.623 0.127 -8.437 -5.145 -0.329
H15 -0.887 -2.356 -0.204 0.833 3.551 1.367
H16 2.352 0.299 -0.781 -1.451 0.604 -1.051
H17 0.830 1.251 -0.813 -1.162 0.976 0.311
H18 0.999 -0.324 -1.907 0.235 1.872 0.866
H19 2.204 -0.279 1.476 4.784 0.428 0.776
H20 0.859 0.717 1.804 0.260 -1.424 -1.854
H21 0.887 -0.844 2.297 -0.242 -1.386 0.357
H22 2.760 -1.901 -0.098 -2.340 -0.434 1.528
H23 1.469 -2.537 -1.006 -0.394 0.573 1.945
H24 1.277 -2.859 0.731 0.153 -0.273 0.908